Conformers, computed (isolated molecules, atoms numbered as in the SMILES, hydrogens last, ±0.004 eV)

**C=C(CO/C=C/c1ccc(N)cc1)C1CCC1**

conformer	shape	ΔE (eV)
1	C1-C2-C3-O4 125°; C2-C3-O4-C5 176°; C3-O4-C5-C6 2°; C5-C6-C7-C8 -154°; C9-C10-N11-H26 -156°	0.000
2	C1-C2-C3-O4 -1°; C2-C3-O4-C5 176°; C3-O4-C5-C6 2°; C5-C6-C7-C8 -158°; C9-C10-N11-H26 -27°	0.019
3	C1-C2-C3-O4 -121°; C2-C3-O4-C5 -177°; C3-O4-C5-C6 -1°; C5-C6-C7-C8 180°; C9-C10-N11-H26 -155°	0.026
4	C1-C2-C3-O4 126°; C2-C3-O4-C5 -68°; C3-O4-C5-C6 -179°; C5-C6-C7-C8 -161°; C9-C10-N11-H26 -27°	0.045
5	C1-C2-C3-O4 -127°; C2-C3-O4-C5 -179°; C3-O4-C5-C6 164°; C5-C6-C7-C8 -19°; C9-C10-N11-H26 28°	0.102

**C=C(CO/C=C\c1ccc(N)cc1)C1CCC1**

conformer	shape	ΔE (eV)
1	C1-C2-C3-O4 -129°; C2-C3-O4-C5 -178°; C3-O4-C5-C6 168°; C5-C6-C7-C8 3°; C9-C10-N11-H26 27°	0.000
2	C1-C2-C3-O4 -130°; C2-C3-O4-C5 -176°; C3-O4-C5-C6 162°; C5-C6-C7-C8 9°; C9-C10-N11-H26 27°	0.001
3	C1-C2-C3-O4 -122°; C2-C3-O4-C5 -167°; C3-O4-C5-C6 -176°; C5-C6-C7-C8 4°; C9-C10-N11-H26 -28°	0.010
4	C1-C2-C3-O4 -125°; C2-C3-O4-C5 76°; C3-O4-C5-C6 -161°; C5-C6-C7-C8 -4°; C9-C10-N11-H26 -27°	0.019
5	C1-C2-C3-O4 -126°; C2-C3-O4-C5 172°; C3-O4-C5-C6 162°; C5-C6-C7-C8 -5°; C9-C10-N11-H26 155°	0.047

**C=C(CO/C=C\c1ccc(N)cc1)OC**

conformer	shape	ΔE (eV)
1	C1-C2-C3-O4 -4°; C2-C3-O4-C5 -81°; C3-O4-C5-C6 166°; C5-C6-C7-C8 2°; C9-C10-N11-H24 27°	0.000
2	C1-C2-C3-O4 -5°; C2-C3-O4-C5 -80°; C3-O4-C5-C6 173°; C5-C6-C7-C8 178°; C9-C10-N11-H24 -28°	0.002
3	C1-C2-C3-O4 -119°; C2-C3-O4-C5 72°; C3-O4-C5-C6 -160°; C5-C6-C7-C8 7°; C9-C10-N11-H24 -27°	0.036
4	C1-C2-C3-O4 -119°; C2-C3-O4-C5 71°; C3-O4-C5-C6 -154°; C5-C6-C7-C8 -176°; C9-C10-N11-H24 156°	0.037
5	C1-C2-C3-O4 118°; C2-C3-O4-C5 -71°; C3-O4-C5-C6 166°; C5-C6-C7-C8 -3°; C9-C10-N11-H24 -156°	0.037